Computed bond dissociation enthalpies of CS(=O)C[SiH3] (gas phase, 298.15 K, ±0.4 kcal/mol)

| bond | radicals formed | bond dissociation enthalpy (kcal/mol) |
| --- | --- | --- |
| C-H | [CH2]S(=O)C[SiH3] + hydrogen atom, [H] | 101.0 |
| C-H | CS(=O)[CH][SiH3] + hydrogen atom, [H] | 96.0 |
| Si-H | CS(=O)C[SiH2] + hydrogen atom, [H] | 92.3 |
| C-Si | [CH2]S(C)=O + [SiH3] | 87.0 |
| C-S | methyl radical, [CH3] + O=[S]C[SiH3] | 54.1 |
| C-S | C[S]=O + [CH2][SiH3] | 52.4 |